## Computed tautomers (gas phase, 298.15 K, ±2 kJ/mol)

tautomer A: tautomer B, ΔH (A to B) (kJ/mol), ΔG (A to B) (kJ/mol)
O=Cc1ccc(O)cn1: O=C1C=CC(=CO)N=C1, 53, 54
O=Cc1ccc(O)cn1: O=CC1C=CC(=O)C=N1, 102, 99
O=Cc1ccc(O)cn1: O=CC1=NCC(=O)C=C1, 82, 78
CC(C)ON=CC1(C(N)=O)CCC(F)CO1: CC(C)ON=CC1(C(=N)O)CCC(F)CO1, 61, 63
CC(=O)COC(=O)C(N)OC(C)=O: C=C(O)OC(N)C(=O)OCC(C)=O, 110, 115
CC(=O)COC(=O)C(N)OC(C)=O: CC(=O)COC(O)=C(N)OC(C)=O, 111, 110
CC(=O)COC(=O)C(N)OC(C)=O: C=C(O)OC(N)=C(O)OCC(C)=O, 208, 213
CC(=O)COC(=O)C(N)OC(C)=O: C=C(O)COC(O)=C(N)OC(C)=O, 152, 154
CSc1cc(S)no1: CSc1cc(=S)[nH]o1, 39, 41
CC(=O)Nc1ccc(-c2ccccc2)cc1: CC(O)=Nc1ccc(-c2ccccc2)cc1, 44, 46
CC(=O)Nc1ccc(-c2ccccc2)cc1: C=C(O)Nc1ccc(-c2ccccc2)cc1, 101, 104
CC#CC(O)CC(=O)CCF: CC#CC(O)C=C(O)CCF, 42, 42
CC#CC(O)CC(=O)CCF: CC#CC(O)CC(O)=CCF, 39, 38
CC(C)(C)c1nnn[nH]1: CC(C)(C)c1nn[nH]n1, -4, -4